Calculated deprotonation enthalpies (isolated molecules, 298.15 K, machine-learned potential, ±2 kJ/mol)

**CSc1nc2ccc(O)cc2[nH]1**

| ion formed | atom | deprotonation enthalpy (kJ/mol) |
| --- | --- | --- |
| CSc1nc2ccc(O)cc2[n-]1 | N | 1409.9 |
| CSc1nc2ccc([O-])cc2[nH]1 | O | 1452.3 |

**C=COCCCO**

| ion formed | atom | deprotonation enthalpy (kJ/mol) |
| --- | --- | --- |
| C=COCCC[O-] | O | 1557.7 |

**CC(=O)OCNCC(F)(F)F**

| ion formed | atom | deprotonation enthalpy (kJ/mol) |
| --- | --- | --- |
| [CH2-]C(=O)OCNCC(F)(F)F | C | 1513.4 |

**O=[N+]([O-])C(Cl)CCCCl**

| ion formed | atom | deprotonation enthalpy (kJ/mol) |
| --- | --- | --- |
| O=[N+]([O-])[C-](Cl)CCCCl | C | 1436.8 |

**CS(=O)(=O)c1ccccc1CNC(=O)Nc1nc[nH]n1**

| ion formed | atom | deprotonation enthalpy (kJ/mol) |
| --- | --- | --- |
| CS(=O)(=O)c1ccccc1CNC(=O)Nc1nc[n-]n1 | N | 1366.6 |
| CS(=O)(=O)c1ccccc1CNC(=O)[N-]c1nc[nH]n1 | N | 1454.2 |
| CS(=O)(=O)c1ccccc1C[N-]C(=O)Nc1nc[nH]n1 | N | 1456.3 |
| [CH2-]S(=O)(=O)c1ccccc1CNC(=O)Nc1nc[nH]n1 | C | 1495.2 |

**Oc1nc2ccccc2[nH]1**

| ion formed | atom | deprotonation enthalpy (kJ/mol) |
| --- | --- | --- |
| [O-]c1nc2ccccc2[nH]1 | O | 1392.2 |
| Oc1nc2ccccc2[n-]1 | N | 1417.1 |